Reaction thermochemistry, calculated (isolated molecules, 298.15 K, machine-learned potential, ±0.04 eV)

reaction,type,ΔH (eV),ΔG (eV)
CC(C)(C)CS(=O)(=O)NCc1ccccc1[N+](=O)[O-] + O → CC(C)(C)CS(=O)(=O)NCc1ccccc1 + O[N+](=O)[O-],reverse of the nitration of the aromatic ring with nitric acid,1.229,1.137
CC(C)(C)CS(=O)(=O)NCc1ccccc1Cl + Cl → CC(C)(C)CS(=O)(=O)NCc1ccccc1 + ClCl,reverse of the chlorination of the aromatic ring,1.297,1.258
CC(C)(C)C(Cl)S(=O)(=O)NCc1ccccc1 + Cl → CC(C)(C)CS(=O)(=O)NCc1ccccc1 + ClCl,reverse of the chlorination of a saturated carbon,1.126,1.086
CC(C)(C)CS(=O)(=O)NCc1ccc([N+](=O)[O-])cc1 + O → CC(C)(C)CS(=O)(=O)NCc1ccccc1 + O[N+](=O)[O-],reverse of the nitration of the aromatic ring with nitric acid,1.300,1.224